## Tautomeric equilibria (computed, gas phase, 298.15 K, ±0.7 kcal/mol)

tautomer A: tautomer B; ΔH (A to B) (kcal/mol); ΔG (A to B) (kcal/mol)
CSC(O)C=C(O)CCc1ccccc1: CSC(O)CC(=O)CCc1ccccc1; -8.3; -8.0
CSC(O)CC(O)=CCc1ccccc1: CSC(O)CC(=O)CCc1ccccc1; -10.2; -10.1